## Effects of one substituent (calculated, gas phase, 298.15 K, ±2 kJ/mol)

### Bond dissociation enthalpy

substituent	molecule	product	bond dissociation enthalpy (kJ/mol)
methoxycarbonyl	COC(=O)Cc1cccc(C(=O)N=[N+]=[N-])c1	[CH2]C(=O)OC + [N-]=[N+]=NC(=O)c1c[c]ccc1	413.2
hydroxy	[N-]=[N+]=NC(=O)c1cccc(CO)c1	[N-]=[N+]=NC(=O)c1c[c]ccc1 + [CH2]O	416.7
ethyl	CCCc1cccc(C(=O)N=[N+]=[N-])c1	[CH2]CC + [N-]=[N+]=NC(=O)c1c[c]ccc1	433.4
H	Cc1cccc(C(=O)N=[N+]=[N-])c1	[CH3] + [N-]=[N+]=NC(=O)c1c[c]ccc1	434.6
isopropyl	CC(C)Cc1cccc(C(=O)N=[N+]=[N-])c1	[CH2]C(C)C + [N-]=[N+]=NC(=O)c1c[c]ccc1	435.9
hydroxymethyl	[N-]=[N+]=NC(=O)c1cccc(CCO)c1	[N-]=[N+]=NC(=O)c1c[c]ccc1 + [CH2]CO	437.1
methylsulfonyl	CS(=O)(=O)Cc1cccc(C(=O)N=[N+]=[N-])c1	[CH2]S(C)(=O)=O + [N-]=[N+]=NC(=O)c1c[c]ccc1	447.8

substituent	molecule	product	bond dissociation enthalpy (kJ/mol)
trimethylsilyl	COCCN(C)C(=O)C[Si](C)(C)C	C[N]CCOC + C[Si](C)(C)C[C]=O	384.2
methyl	CCC(=O)N(C)CCOC	CC[C]=O + C[N]CCOC	384.7
H	COCCN(C)C(C)=O	C[N]CCOC + C[C]=O	384.8
propargyl	C#CCCC(=O)N(C)CCOC	C#CCC[C]=O + C[N]CCOC	386.7
acetoxy	COCCN(C)C(=O)COC(C)=O	C[N]CCOC + CC(=O)OC[C]=O	390.6
formyl	COCCN(C)C(=O)CC=O	C[N]CCOC + O=[C]CC=O	392.8

### Deprotonation enthalpy

substituent	molecule	product	deprotonation enthalpy (kJ/mol)
trifluoromethoxy	O=CC(CCO)COC(F)(F)F	O=C[C-](CCO)COC(F)(F)F	1404.3
4-fluorophenyl	O=CC(CCO)Cc1ccc(F)cc1	O=C[C-](CCO)Cc1ccc(F)cc1	1438.9
formyl	O=CCC(C=O)CCO	O=CC[C-](C=O)CCO	1452.3
tert-butyl	CC(C)(C)CC(C=O)CCO	CC(C)(C)C[C-](C=O)CCO	1454.7
hydroxy	O=CC(CO)CCO	O=C[C-](CO)CCO	1457.4
cyclobutyl	O=CC(CCO)CC1CCC1	O=C[C-](CCO)CC1CCC1	1462.8
cyclopropyl	O=CC(CCO)CC1CC1	O=C[C-](CCO)CC1CC1	1463.9
H	CC(C=O)CCO	C[C-](C=O)CCO	1472.1